**Electron affinities of radicals (computed, isolated molecules, 298.15 K, ±0.5 kcal/mol)**

radical: anion; electron affinity (kcal/mol)
FC1CCCC1[S]: FC1CCCC1[S-]; 55.7
N#C[C]1CCCC1C=O: N#C[C-]1CCCC1C=O; 39.4
N#CC1CCC[C]1C=O: N#CC1CCC[C-]1C=O; 49.6
N#CC1CCCC1[S]: N#CC1CCCC1[S-]; 61.1
[NH]C(=O)C1CCCC1F: [NH-]C(=O)C1CCCC1F; 72.0
NC(=O)[C]1CCCC1F: NC(=O)[C-]1CCCC1F; 43.3
[NH]C(=O)C1CCCC1N: [NH-]C(=O)C1CCCC1N; 69.2
NC(=O)[C]1CCCC1N: NC(=O)[C-]1CCCC1N; 33.0
[NH]C1CCCC1Br: [NH-]C1CCCC1Br; 26.9